Electron affinities of radicals (calculated, isolated molecules, 298.15 K, machine-learned potential, ±0.5 kcal/mol):

{"radical": "CN(C)C[C](C#N)C(=O)O", "anion": "CN(C)C[C-](C#N)C(=O)O", "electron_affinity_kcal_per_mol": 66.5}
{"radical": "CN(C)CC(C#N)C([O])=O", "anion": "CN(C)CC(C#N)C(=O)[O-]", "electron_affinity_kcal_per_mol": 87.9}
{"radical": "[CH2]C(=O)NC1CCC(C=O)CC1", "anion": "[CH2-]C(=O)NC1CCC(C=O)CC1", "electron_affinity_kcal_per_mol": 39.9}
{"radical": "CC(=O)[N]C1CCC(C=O)CC1", "anion": "CC(=O)[N-]C1CCC(C=O)CC1", "electron_affinity_kcal_per_mol": 67.4}
{"radical": "CC(=O)NC1CC[C](C=O)CC1", "anion": "CC(=O)NC1CC[C-](C=O)CC1", "electron_affinity_kcal_per_mol": 41.8}